Acidities of CCCCc1cccc(C(N)=O)c1 (computed, isolated molecules, 298.15 K, from a machine-learned potential, ±0.6 kcal/mol):

ion formed	atom	deprotonation enthalpy (kcal/mol)
CCCCc1cccc(C([NH-])=O)c1	N	354.1